# Bond lengths and angles (calculated, gas phase, atoms numbered as in the SMILES, hydrogens last)

## CCN1COCC[C@@]1(S)S(N)(=O)=O

bond: length (Å)
C1-C2: 1.519
C2-N3: 1.473
N3-C4: 1.467
C4-O5: 1.391
O5-C6: 1.416
C6-C7: 1.513
C7-C8: 1.535
C8-S9: 1.843
C8-S10: 1.831
S10-N11: 1.640
S10=O12: 1.432
S10=O13: 1.426
C8-N3: 1.444

angle: value (degrees)
C1-C2-N3: 111.1
C2-N3-C4: 107.6
C2-N3-C8: 117.1
C4-N3-C8: 111.8
N3-C4-O5: 113.4
C4-O5-C6: 109.3
O5-C6-C7: 109.2
C6-C7-C8: 111.3
C7-C8-S9: 107.0
C7-C8-S10: 106.0
C7-C8-N3: 110.4
S9-C8-S10: 106.3
S9-C8-N3: 116.8
S10-C8-N3: 109.9

## COC(=O)[C@@]1(CCO)[C@@H]([C@@H](O)N(C)C)[C@@H]2O[C@H](Cl)CC[C@H]21

bond: length (Å)
C1-O2: 1.432
O2-C3: 1.342
C3=O4: 1.209
C3-C5: 1.513
C5-C6: 1.527
C6-C7: 1.524
C7-O8: 1.409
C5-C9: 1.587
C9-C10: 1.516
C10-O11: 1.426
C10-N12: 1.453
N12-C13: 1.457
N12-C14: 1.463
C9-C15: 1.527
C15-O16: 1.418
O16-C17: 1.391
C17-Cl18: 1.837
C17-C19: 1.530
C19-C20: 1.552
C20-C21: 1.515
C21-C5: 1.568
C21-C15: 1.506

angle: value (degrees)
C1-O2-C3: 114.6
O2-C3-O4: 122.2
O2-C3-C5: 110.8
O4-C3-C5: 126.9
C3-C5-C6: 112.4
C3-C5-C9: 114.8
C3-C5-C21: 108.3
C6-C5-C9: 119.1
C6-C5-C21: 113.8
C9-C5-C21: 85.0
C5-C6-C7: 116.4
C6-C7-O8: 113.5
C5-C9-C10: 123.4
C5-C9-C15: 86.7

## COC(=O)[C@@]1(CCO)[C@@H]([C@H](O)N(C)C)[C@@H]2O[C@@H](Cl)CC[C@H]21

bond: length (Å)
C1-O2: 1.431
O2-C3: 1.340
C3=O4: 1.207
C3-C5: 1.514
C5-C6: 1.525
C6-C7: 1.523
C7-O8: 1.417
C5-C9: 1.587
C9-C10: 1.513
C10-O11: 1.448
C10-N12: 1.434
N12-C13: 1.454
N12-C14: 1.451
C9-C15: 1.525
C15-O16: 1.415
O16-C17: 1.392
C17-Cl18: 1.829
C17-C19: 1.537
C19-C20: 1.541
C20-C21: 1.509
C21-C5: 1.567
C21-C15: 1.505

angle: value (degrees)
C1-O2-C3: 114.4
O2-C3-O4: 122.8
O2-C3-C5: 110.4
O4-C3-C5: 126.7
C3-C5-C6: 112.1
C3-C5-C9: 115.1
C3-C5-C21: 109.9
C6-C5-C9: 116.9
C6-C5-C21: 114.5
C9-C5-C21: 85.6
C5-C6-C7: 113.6
C6-C7-O8: 112.0
C5-C9-C10: 123.9
C5-C9-C15: 86.2

## C=Cc1cc(CN)cc(C(C)(C)C)c1

bond: length (Å)
C1=C2: 1.337
C2-C3: 1.469
C3:C4: 1.392
C4:C5: 1.395
C5-C6: 1.508
C6-N7: 1.466
C5:C8: 1.388
C8:C9: 1.402
C9-C10: 1.525
C10-C11: 1.526
C10-C12: 1.533
C10-C13: 1.533
C9:C14: 1.389
C14:C3: 1.402

angle: value (degrees)
C1-C2-C3: 126.8
C2-C3-C4: 118.8
C2-C3-C14: 122.5
C4-C3-C14: 118.7
C3-C4-C5: 121.1
C4-C5-C6: 120.5
C4-C5-C8: 118.8
C6-C5-C8: 120.7
C5-C6-N7: 114.7
C5-C8-C9: 121.8
C8-C9-C10: 119.4
C8-C9-C14: 118.0
C10-C9-C14: 122.6
C9-C10-C11: 112.3